A molecule relaxed and distorted, calculated positions (Å). Atoms in the order of the SMILES, hydrogens last

# C=C(/C=C\Oc1ccccc1)c1ccncc1

214.1 kcal/mol higher:
30
positions
C 1.913 -2.703 2.173
C 1.376 -1.668 1.352
C 1.979 -0.350 1.462
C 1.525 0.627 1.159
O 0.104 0.983 0.931
C -0.159 1.899 -0.200
C 0.625 2.390 -1.109
C 0.210 3.206 -2.217
C -1.151 3.510 -2.166
C -2.001 3.032 -1.125
C -1.453 2.175 -0.023
C 0.260 -1.950 0.858
C 0.194 -1.640 -0.592
C -1.086 -1.896 -1.371
N -2.086 -2.705 -0.824
C -1.902 -2.955 0.437
C -0.858 -2.521 1.189
H 2.973 -2.560 2.947
H 1.634 -3.631 2.194
H 3.116 -0.308 1.765
H 2.005 1.722 1.143
H 1.771 1.813 -1.223
H 0.988 3.546 -2.992
H -1.525 4.258 -2.828
H -2.974 3.354 -1.125
H -2.324 1.746 0.672
H 0.937 -1.048 -1.135
H -1.107 -1.679 -2.318
H -2.780 -3.478 0.853
H -0.770 -2.944 2.284

Relaxed:
30
positions
C 2.029 -2.664 2.218
C 1.463 -1.686 1.491
C 2.085 -0.361 1.454
C 1.516 0.802 1.119
O 0.188 0.916 0.841
C -0.184 1.795 -0.146
C 0.691 2.244 -1.127
C 0.219 3.116 -2.106
C -1.107 3.522 -2.112
C -1.976 3.047 -1.130
C -1.519 2.185 -0.145
C 0.248 -1.976 0.691
C 0.147 -1.599 -0.647
C -0.994 -1.935 -1.360
N -2.029 -2.605 -0.842
C -1.925 -2.962 0.439
C -0.823 -2.678 1.237
H 2.926 -2.481 2.794
H 1.614 -3.661 2.234
H 3.116 -0.302 1.778
H 2.074 1.731 1.118
H 1.717 1.907 -1.145
H 0.898 3.467 -2.871
H -1.466 4.195 -2.877
H -3.013 3.350 -1.132
H -2.176 1.803 0.623
H 0.944 -1.049 -1.128
H -1.088 -1.648 -2.400
H -2.768 -3.499 0.854
H -0.808 -2.978 2.275